**Bonds broken and formed, computed (gas phase, 298.15 K, bond dissociation enthalpies in kJ/mol, from a machine-learned potential, ±2 kJ/mol)**

CC(C)c1[nH]ccc1Cl + ClCl (chlorine) -> Cl (hydrogen chloride) + CC(C)c1[nH]c(Cl)cc1Cl; broken H-C in CC(C)c1[nH]ccc1Cl 501, Cl-Cl in ClCl (chlorine) 242; formed H-Cl in Cl (hydrogen chloride) 431, C-Cl in CC(C)c1[nH]c(Cl)cc1Cl 424; ΔH 743 - 855 = -112 kJ/mol

NCC(=O)c1cccc(O)c1 + N (ammonia) -> NN (hydrazine) + CC(=O)c1cccc(O)c1; broken N-C in NCC(=O)c1cccc(O)c1 338, N-H in N (ammonia) 449; formed N-N in NN (hydrazine) 274, C-H in CC(=O)c1cccc(O)c1 404; ΔH 787 - 678 = 109 kJ/mol